Conformers, calculated (isolated molecules, atoms numbered as in the SMILES, hydrogens last, ±0.4 kJ/mol)

**CO/C=C/C=C/C=C\C1CCC1**

conformer	shape	relative energy (kJ/mol)
1	C1-O2-C3-C4 0°; C3-C4-C5-C6 -179°; C5-C6-C7-C8 -179°; C7-C8-C9-C10 -178°	0.0
2	C1-O2-C3-C4 -177°; C3-C4-C5-C6 179°; C5-C6-C7-C8 179°; C7-C8-C9-C10 129°	0.6
3	C1-O2-C3-C4 0°; C3-C4-C5-C6 179°; C5-C6-C7-C8 179°; C7-C8-C9-C10 -54°	3.3
4	C1-O2-C3-C4 -1°; C3-C4-C5-C6 -33°; C5-C6-C7-C8 -179°; C7-C8-C9-C10 128°	5.7
5	C1-O2-C3-C4 173°; C3-C4-C5-C6 179°; C5-C6-C7-C8 179°; C7-C8-C9-C10 -177°	8.1

**CO/C=C/C=C/C=C\[C@H]1CO1**

conformer	shape	relative energy (kJ/mol)
1	C1-O2-C3-C4 -1°; C3-C4-C5-C6 179°; C5-C6-C7-C8 -180°; C7-C8-C9-C10 149°	0.0
2	C1-O2-C3-C4 0°; C3-C4-C5-C6 179°; C5-C6-C7-C8 179°; C7-C8-C9-C10 -66°	4.8
3	C1-O2-C3-C4 0°; C3-C4-C5-C6 -179°; C5-C6-C7-C8 36°; C7-C8-C9-C10 -178°	12.7
4	C1-O2-C3-C4 -176°; C3-C4-C5-C6 179°; C5-C6-C7-C8 178°; C7-C8-C9-C10 -63°	13.4
5	C1-O2-C3-C4 2°; C3-C4-C5-C6 29°; C5-C6-C7-C8 178°; C7-C8-C9-C10 76°	20.4

**CO/C=C/C=C/C=C/C=O**

conformer	shape	relative energy (kJ/mol)
1	C1-O2-C3-C4 0°; C3-C4-C5-C6 -180°; C5-C6-C7-C8 -180°; C7-C8-C9-O10 0°	0.0
2	C1-O2-C3-C4 174°; C3-C4-C5-C6 179°; C5-C6-C7-C8 179°; C7-C8-C9-O10 179°	0.2
3	C1-O2-C3-C4 2°; C3-C4-C5-C6 29°; C5-C6-C7-C8 180°; C7-C8-C9-O10 180°	6.5
4	C1-O2-C3-C4 -175°; C3-C4-C5-C6 -180°; C5-C6-C7-C8 -180°; C7-C8-C9-O10 1°	7.5
5	C1-O2-C3-C4 2°; C3-C4-C5-C6 28°; C5-C6-C7-C8 180°; C7-C8-C9-O10 0°	14.1

**CO/C=C/C=C\C=C\C=O**

conformer	shape	relative energy (kJ/mol)
1	C1-O2-C3-C4 0°; C3-C4-C5-C6 180°; C5-C6-C7-C8 -180°; C7-C8-C9-O10 0°	0.0
2	C1-O2-C3-C4 176°; C3-C4-C5-C6 -180°; C5-C6-C7-C8 180°; C7-C8-C9-O10 -180°	1.8
3	C1-O2-C3-C4 0°; C3-C4-C5-C6 -178°; C5-C6-C7-C8 32°; C7-C8-C9-O10 179°	6.1
4	C1-O2-C3-C4 -175°; C3-C4-C5-C6 180°; C5-C6-C7-C8 -180°; C7-C8-C9-O10 -1°	9.4

**CO/C=C/C=C/C=C\CN**

conformer	shape	relative energy (kJ/mol)
1	C1-O2-C3-C4 0°; C3-C4-C5-C6 -180°; C5-C6-C7-C8 -176°; C7-C8-C9-N10 -69°; C8-C9-N10-H22 -52°	0.0
2	C1-O2-C3-C4 171°; C3-C4-C5-C6 180°; C5-C6-C7-C8 179°; C7-C8-C9-N10 112°; C8-C9-N10-H22 62°	3.1
3	C1-O2-C3-C4 0°; C3-C4-C5-C6 -179°; C5-C6-C7-C8 36°; C7-C8-C9-N10 143°; C8-C9-N10-H22 -65°	6.7
4	C1-O2-C3-C4 0°; C3-C4-C5-C6 -180°; C5-C6-C7-C8 -180°; C7-C8-C9-N10 -1°; C8-C9-N10-H22 59°	7.6
5	C1-O2-C3-C4 -2°; C3-C4-C5-C6 -34°; C5-C6-C7-C8 179°; C7-C8-C9-N10 127°; C8-C9-N10-H22 -65°	8.5

**CO/C=C/C=C\C=C/CN**

conformer	shape	relative energy (kJ/mol)
1	C1-O2-C3-C4 0°; C3-C4-C5-C6 -180°; C5-C6-C7-C8 179°; C7-C8-C9-N10 124°; C8-C9-N10-H22 177°	0.0
2	C1-O2-C3-C4 0°; C3-C4-C5-C6 -179°; C5-C6-C7-C8 -175°; C7-C8-C9-N10 -72°; C8-C9-N10-H22 -168°	5.5
3	C1-O2-C3-C4 0°; C3-C4-C5-C6 178°; C5-C6-C7-C8 -52°; C7-C8-C9-N10 -134°; C8-C9-N10-H22 66°	6.9
4	C1-O2-C3-C4 -173°; C3-C4-C5-C6 -179°; C5-C6-C7-C8 179°; C7-C8-C9-N10 -111°; C8-C9-N10-H22 -62°	8.2
5	C1-O2-C3-C4 -176°; C3-C4-C5-C6 180°; C5-C6-C7-C8 178°; C7-C8-C9-N10 128°; C8-C9-N10-H22 57°	14.3